# Conformers (computed, isolated molecules, atoms numbered as in the SMILES, hydrogens last, ±0.4 kJ/mol)

## CC(C)[C@@H]1CC[C@](CCC2CC2)(CC(=O)[C@H]2CCCSC2)C1

conformer	shape	ΔE (kJ/mol)
1	C1-C2-C4-C5 176°; C6-C7-C8-C9 65°; C7-C8-C9-C10 -178°; C8-C9-C10-C11 -82°; C6-C7-C13-C14 82°; C14 on C16 equatorial	0.0
2	C1-C2-C4-C5 176°; C6-C7-C8-C9 67°; C7-C8-C9-C10 -175°; C8-C9-C10-C11 41°; C6-C7-C13-C14 -168°; C14 on C16 equatorial	1.2
3	C1-C2-C4-C5 -69°; C6-C7-C8-C9 -176°; C7-C8-C9-C10 -175°; C8-C9-C10-C11 -83°; C6-C7-C13-C14 -49°; C14 on C16 equatorial	1.9
4	C1-C2-C4-C5 -69°; C6-C7-C8-C9 -176°; C7-C8-C9-C10 -178°; C8-C9-C10-C11 -150°; C6-C7-C13-C14 64°; C14 on C16 equatorial	4.7
5	C1-C2-C4-C5 62°; C6-C7-C8-C9 62°; C7-C8-C9-C10 82°; C8-C9-C10-C11 146°; C6-C7-C13-C14 -57°; C14 on C16 equatorial	6.5

## CC(C)[C@@H]1CC[C@@H](CC[C@@H]2CC[C@@H](F)C[C@@H]2OC(F)(F)F)CS1

conformer	shape	ΔE (kJ/mol)
1	C1-C2-C4-C5 -170°; C6-C7-C8-C9 -171°; C7-C8-C9-C10 174°; C8-C9-C10-C11 -169°; C15-C16-O17-C18 102°; C2 on C4 equatorial; C8 on C7 equatorial; C9 on C10 equatorial; F14 on C13 equatorial; O17 on C16 axial	0.0
2	C1-C2-C4-C5 55°; C6-C7-C8-C9 -62°; C7-C8-C9-C10 -170°; C8-C9-C10-C11 -64°; C15-C16-O17-C18 75°; C2 on C4 equatorial; C8 on C7 equatorial; C9 on C10 equatorial; F14 on C13 equatorial; O17 on C16 axial	6.8
3	C1-C2-C4-C5 55°; C6-C7-C8-C9 -163°; C7-C8-C9-C10 -172°; C8-C9-C10-C11 53°; C15-C16-O17-C18 102°; C2 on C4 equatorial; C8 on C7 equatorial; C9 on C10 equatorial; F14 on C13 equatorial; O17 on C16 axial	11.5
4	C1-C2-C4-C5 -171°; C6-C7-C8-C9 -69°; C7-C8-C9-C10 -87°; C8-C9-C10-C11 -153°; C15-C16-O17-C18 94°; C2 on C4 equatorial; C8 on C7 equatorial; C9 on C10 equatorial; F14 on C13 equatorial; O17 on C16 axial	12.1
5	C1-C2-C4-C5 53°; C6-C7-C8-C9 42°; C7-C8-C9-C10 63°; C8-C9-C10-C11 -177°; C15-C16-O17-C18 97°; C2 on C4 equatorial; C8 on C7 equatorial; C9 on C10 equatorial; F14 on C13 equatorial; O17 on C16 axial	12.8

## CC(C)[C@@H]1CC[C@@H](CC[C@@H]2CC[C@H](F)C[C@@H]2OC(F)(F)F)CS1

conformer	shape	ΔE (kJ/mol)
1	C1-C2-C4-C5 -171°; C6-C7-C8-C9 -59°; C7-C8-C9-C10 -54°; C8-C9-C10-C11 -60°; C15-C16-O17-C18 102°; C2 on C4 equatorial; C8 on C7 equatorial; C9 on C10 equatorial; F14 on C13 axial; O17 on C16 axial	0.0
2	C1-C2-C4-C5 -47°; C6-C7-C8-C9 -180°; C7-C8-C9-C10 53°; C8-C9-C10-C11 -178°; C15-C16-O17-C18 91°; C2 on C4 axial; C8 on C7 axial; C9 on C10 equatorial; F14 on C13 axial; O17 on C16 axial	7.2
3	C1-C2-C4-C5 55°; C6-C7-C8-C9 -161°; C7-C8-C9-C10 -164°; C8-C9-C10-C11 56°; C15-C16-O17-C18 98°; C2 on C4 equatorial; C8 on C7 equatorial; C9 on C10 equatorial; F14 on C13 axial; O17 on C16 axial	9.8
4	C1-C2-C4-C5 -63°; C6-C7-C8-C9 -169°; C7-C8-C9-C10 -178°; C8-C9-C10-C11 -67°; C15-C16-O17-C18 101°; C2 on C4 axial; C8 on C7 axial; C9 on C10 equatorial; F14 on C13 axial; O17 on C16 axial	19.6
5	C1-C2-C4-C5 -175°; C6-C7-C8-C9 -57°; C7-C8-C9-C10 -57°; C8-C9-C10-C11 -56°; C15-C16-O17-C18 144°	20.7

## CC(C)[C@@H]1CC[C@@H](CC[C@H]2CC[C@@H](F)C[C@@H]2OC(F)(F)F)CS1

conformer	shape	ΔE (kJ/mol)
1	C1-C2-C4-C5 -171°; C6-C7-C8-C9 -57°; C7-C8-C9-C10 -53°; C8-C9-C10-C11 179°; C15-C16-O17-C18 109°	0.0
2	C1-C2-C4-C5 -57°; C6-C7-C8-C9 -65°; C7-C8-C9-C10 -167°; C8-C9-C10-C11 178°; C15-C16-O17-C18 105°	1.0
3	C1-C2-C4-C5 -75°; C6-C7-C8-C9 -68°; C7-C8-C9-C10 -168°; C8-C9-C10-C11 -179°; C15-C16-O17-C18 168°	5.9
4	C1-C2-C4-C5 -55°; C6-C7-C8-C9 -59°; C7-C8-C9-C10 99°; C8-C9-C10-C11 72°; C15-C16-O17-C18 117°	8.0
5	C1-C2-C4-C5 -54°; C6-C7-C8-C9 41°; C7-C8-C9-C10 62°; C8-C9-C10-C11 64°; C15-C16-O17-C18 131°	11.2